Computed positions (Å), molecules relaxed and distorted. Atoms in the order of the SMILES, hydrogens last

**C=C[C@H](OC/C=C/C(=C)C)C(=O)OC**

0.256 eV higher:
{"atoms": ["C", "C", "C", "O", "C", "C", "C", "C", "C", "C", "C", "O", "O", "C", "H", "H", "H", "H", "H", "H", "H", "H", "H", "H", "H", "H", "H", "H", "H", "H"],
 "positions": [[-0.923, -2.977, -2.258], [-0.961, -1.649, -2.199], [-0.952, -0.872, -0.913], [-0.889, -1.747, 0.172], [-0.555, -1.112, 1.405], [0.857, -0.62, 1.413], [1.184, 0.664, 1.603], [2.546, 1.196, 1.626], [2.741, 2.508, 1.829], [3.691, 0.25, 1.419], [-2.2, 0.01, -0.846], [-3.091, -0.094, -0.049], [-2.159, 0.938, -1.816], [-3.288, 1.854, -1.925], [-0.882, -3.573, -1.36], [-0.931, -3.483, -3.213], [-1.008, -1.048, -3.098], [-0.093, -0.189, -0.923], [-1.251, -0.296, 1.616], [-0.701, -1.885, 2.157], [1.626, -1.366, 1.244], [0.389, 1.386, 1.76], [1.906, 3.179, 1.977], [3.735, 2.932, 1.85], [3.607, -0.259, 0.458], [4.639, 0.783, 1.446], [3.704, -0.519, 2.193], [-3.396, 2.347, -0.924], [-4.205, 1.219, -2.023], [-3.125, 2.478, -2.685]]}

Relaxed:
{"atoms": ["C", "C", "C", "O", "C", "C", "C", "C", "C", "C", "C", "O", "O", "C", "H", "H", "H", "H", "H", "H", "H", "H", "H", "H", "H", "H", "H", "H", "H", "H"],
 "positions": [[-0.923, -2.977, -2.258], [-0.961, -1.649, -2.199], [-0.952, -0.872, -0.913], [-0.889, -1.747, 0.172], [-0.555, -1.112, 1.405], [0.857, -0.62, 1.413], [1.184, 0.664, 1.603], [2.546, 1.196, 1.626], [2.741, 2.508, 1.829], [3.691, 0.25, 1.419], [-2.2, 0.01, -0.846], [-3.091, -0.094, -0.049], [-2.159, 0.938, -1.816], [-3.302, 1.8, -1.858], [-0.882, -3.573, -1.36], [-0.931, -3.483, -3.213], [-1.008, -1.048, -3.098], [-0.093, -0.189, -0.923], [-1.251, -0.296, 1.616], [-0.701, -1.885, 2.157], [1.626, -1.366, 1.244], [0.389, 1.386, 1.76], [1.906, 3.179, 1.977], [3.735, 2.932, 1.85], [3.607, -0.259, 0.458], [4.639, 0.783, 1.446], [3.704, -0.519, 2.193], [-3.396, 2.347, -0.924], [-4.205, 1.219, -2.023], [-3.125, 2.478, -2.685]]}

**C#CC[C@H](N=O)c1cccs1**

2.548 eV higher:
{"atoms": ["C", "C", "C", "C", "N", "O", "C", "C", "C", "C", "S", "H", "H", "H", "H", "H", "H", "H"],
 "positions": [[0.603, -0.17, 3.99], [0.136, -0.285, 3.003], [-0.455, -0.53, 1.548], [0.429, 0.202, 0.567], [0.318, 1.663, 0.82], [1.532, 2.16, 0.942], [-0.06, 0.013, -0.877], [0.672, -0.32, -1.882], [-0.052, -0.43, -3.108], [-1.43, -0.034, -2.919], [-1.698, 0.297, -1.187], [1.039, 0.007, 5.031], [-1.506, -0.041, 1.59], [-0.567, -1.486, 1.327], [1.502, -0.163, 0.636], [1.675, -0.549, -1.871], [0.251, -0.682, -4.104], [-2.201, 0.031, -3.518]]}

Relaxed:
{"atoms": ["C", "C", "C", "C", "N", "O", "C", "C", "C", "C", "S", "H", "H", "H", "H", "H", "H", "H"],
 "positions": [[0.573, -0.175, 4.051], [0.086, -0.318, 2.958], [-0.46, -0.462, 1.613], [0.419, 0.223, 0.566], [0.383, 1.704, 0.868], [1.476, 2.194, 0.962], [-0.079, 0.048, -0.829], [0.656, -0.319, -1.924], [-0.117, -0.365, -3.115], [-1.421, -0.021, -2.9], [-1.717, 0.357, -1.259], [0.994, -0.05, 5.017], [-1.463, -0.033, 1.572], [-0.548, -1.517, 1.353], [1.455, -0.108, 0.635], [1.709, -0.55, -1.87], [0.276, -0.64, -4.081], [-2.223, 0.032, -3.617]]}